## Vibrations of CC(C)c1cccnc1Cc1ccccc1, C15H17N, calculated (isolated molecules, harmonic)

Vibrational wavenumbers, cm⁻¹: 36, 47, 58, 67, 109, 174, 196, 230, 251, 258, 269, 316, 351, 396, 410, 462, 474, 482, 558, 565, 599, 624, 632, 711, 724, 755, 779, 819, 843, 863, 868, 915, 921, 933, 949, 963, 975, 990, 997, 1006, 1018, 1050, 1066, 1088, 1102, 1109, 1143, 1170, 1172, 1181, 1200, 1214, 1223, 1258, 1278, 1297, 1328, 1342, 1345, 1366, 1376, 1402, 1422, 1473, 1482, 1487, 1492, 1492, 1497, 1510, 1516, 1532, 1618, 1632, 1634, 1652, 3027, 3035, 3051, 3079, 3102, 3104, 3113, 3116, 3117, 3164, 3173, 3174, 3179, 3185, 3194, 3206, 3206
Zero-point energy: 177.2 kcal/mol
Entropy at 298.15 K (vibrations below 60 cm^-1 counted as 60): 499.3 J/(mol K)
Rotational constants (GHz): 0.845, 0.409, 0.333